Tautomeric equilibria (computed, gas phase, 298.15 K, machine-learned potential, ±0.02 eV):

tautomer A	tautomer B	ΔH (A to B) (eV)	ΔG (A to B) (eV)
O=C(O)c1cc[nH]c(=O)c1	O=C(O)c1ccnc(O)c1	-0.038	-0.031